**Computed reaction enthalpies from bond strengths (gas phase, 298.15 K, bond dissociation enthalpies in kJ/mol, ±2 kJ/mol)**

COC(=O)CC(N)C#N + CCl (chloromethane) -> C (methane) + N#CC(N)CC(=O)OCCl
Broken: H-C in COC(=O)CC(N)C#N 418.4, C-Cl in CCl (chloromethane) 349.7
Formed: H-C in C (methane) 438.0, C-Cl in N#CC(N)CC(=O)OCCl 343.2
ΔH = 768.1 - 781.2 = -13.1 kJ/mol